# Reaction enthalpies from bond strengths (calculated, gas phase, 298.15 K, bond dissociation enthalpies in kJ/mol, machine-learned potential, ±2 kJ/mol)

N#CCCCCBr + CCl → C + N#CCCC(Cl)CBr; broken H-C in N#CCCCCBr 405.5, C-Cl in CCl 349.7; formed H-C in C 438.0, C-Cl in N#CCCC(Cl)CBr 341.0; ΔH 755.2 - 779.0 = -23.8 kJ/mol

CCCNS(=O)(=O)c1cccc(NC(C)=O)c1 + OO → CCCNS(=O)(=O)c1cccc(O)c1 + CC(=O)NO; broken C-N in CCCNS(=O)(=O)c1cccc(NC(C)=O)c1 461.4, O-O in OO 209.5; formed C-O in CCCNS(=O)(=O)c1cccc(O)c1 468.4, N-O in CC(=O)NO 294.1; ΔH 670.9 - 762.5 = -91.6 kJ/mol

NC(=O)CC=CCc1ccccc1 + ClCl → NC(=O)CC=CC(Cl)c1ccccc1 + Cl; broken C-H in NC(=O)CC=CCc1ccccc1 350.3, Cl-Cl in ClCl 242.0; formed C-Cl in NC(=O)CC=CC(Cl)c1ccccc1 281.1, H-Cl in Cl 431.1; ΔH 592.3 - 712.2 = -119.9 kJ/mol

OB(O)c1n[nH]c2c1CCCC2 + Cl → OB(O)c1n[nH]c2c1C(Cl)CCC2 + [H][H]; broken C-H in OB(O)c1n[nH]c2c1CCCC2 372.5, Cl-H in Cl 431.1; formed C-Cl in OB(O)c1n[nH]c2c1C(Cl)CCC2 313.7, H-H in [H][H] 435.4; ΔH 803.6 - 749.1 = 54.5 kJ/mol